Computed enthalpies of homolysis of C1CC2SCCC2S1 (gas phase, 298.15 K, ±1.9 kJ/mol):

bond	radicals formed	enthalpy of homolysis (kJ/mol)
C-H	[CH]1CC2SCCC2S1 + [H]	388.6
C-H	C1CC2SCC[C]2S1 + [H]	390.5
C-H	[CH]1CSC2CCSC12 + [H]	412.9